Enthalpies of isomers (computed, isolated molecules, 298.15 K):

C14H17NSi (±0.3 kcal/mol)

isomer: enthalpy above the lowest of these (kcal/mol)
- C[Si](C)(C)/C=C\c1ccc2cnccc2c1: 3.3
- C[Si](C)(C)/C=C/c1ccc2cnccc2c1: 0.0

C15H24N4 (±0.3 kcal/mol)

- c1cnc(C[C@H]2CC[C@H]3CCCCN[C@H]3CC2)nn1: 1.9
- c1cnc(C[C@H]2CC[C@@H]3CCCCN[C@@H]3CC2)nn1: 0.6
- c1cnc(C[C@H]2CC[C@@H]3CCCCN[C@H]3CC2)nn1: 0.3
- c1cnc(C[C@H]2CC[C@H]3CCCCN[C@@H]3CC2)nn1: 0.0

C5H7ClN4O (±0.5 kcal/mol)

- C=C(OCC)n1nnnc1Cl: 31.4
- ClCNCOc1cnnnc1: 30.9
- CN(CO)c1nncc(Cl)n1: 0.0

C4H5N3O3 (±0.5 kcal/mol)

- Cc1onc(N)c1[N+](=O)[O-]: 101.9
- COc1cc([N+](=O)[O-])[nH]n1: 101.5
- O=[N+]([O-])c1cc(CO)n[nH]1: 96.1
- NCc1nc([N+](=O)[O-])co1: 92.1
- O=[N+]([O-])c1c[nH]c(CO)n1: 80.6
- CCOC(=O)c1nnno1: 65.0
- O=C(OCO)n1cncn1: 19.4
- COC(=O)NC(=O)NC#N: 0.0

C6H12ClNO (±0.4 kcal/mol)

- CC(C)C[C@H](CCl)N=O: 69.4
- CN(C)[C@H](Cl)C[C@@H]1CO1: 54.6
- CC(C)C/C(CCl)=N\O: 51.9
- ON[C@H]1CCCC[C@@H]1Cl: 46.7
- CN(C)[C@H](CCl)CC=O: 40.0
- CCN1CCO[C@H](Cl)C1: 34.5
- CC(C)CC(=N)OCCl: 25.0
- CO[C@H]1CCC[C@@H](Cl)N1: 24.5
- NC[C@H]1CCC[C@H](Cl)O1: 20.8
- CC(=O)[C@H](CN)CCCl: 20.6
- N[C@H]1CC[C@H](Cl)C[C@H]1O: 11.2
- CC(=O)NCC(C)(C)Cl: 0.0

C10H11NO (±0.2 kcal/mol)

- O=C[C@H]1CC[C@H]1c1ccncc1: 1.3
- O=C[C@H]1CC[C@@H]1c1ccncc1: 0.0

C17H26NO3P (±0.3 kcal/mol)

- Cc1ccc(O)c([C@H](C)P(C)C)c1C(=O)[C@H]1NCCCCO1: 0.5
- Cc1ccc(O)c([C@H](C)P(C)C)c1C(=O)[C@@H]1NCCCCO1: 0.0

C11H10O2 (±0.6 kcal/mol)

- C#COCc1ccccc1C(C)=O: 38.4
- O=C=C(C[C@H]1CO1)c1ccccc1: 26.2
- C#CCCC(=O)Oc1ccccc1: 14.4
- O=C(O)C=C=CCc1ccccc1: 1.2
- O=CC/C=C/c1cccc(C=O)c1: 0.0